Bonds broken and formed (computed, isolated molecules, 298.15 K, bond dissociation enthalpies in kJ/mol, machine-learned potential, ±2 kJ/mol):

O=C1CCCC1CCO + C -> CCCC1CCCC1=O + O; broken C-O in O=C1CCCC1CCO 400.5, C-H in C 438.0; formed C-C in CCCC1CCCC1=O 372.4, O-H in O 496.4; ΔH 838.5 - 868.8 = -30.3 kJ/mol

FC(F)(F)c1cnccc1S + CCl -> CS + FC(F)(F)c1cnccc1Cl; broken S-C in FC(F)(F)c1cnccc1S 366.3, C-Cl in CCl 349.7; formed S-C in CS 311.1, C-Cl in FC(F)(F)c1cnccc1Cl 395.6; ΔH 716.0 - 706.7 = 9.3 kJ/mol

CCC(N)CN(C)C + Br -> CN(C)CC(N)CBr + C; broken C-C in CCC(N)CN(C)C 376.3, Br-H in Br 364.7; formed C-Br in CN(C)CC(N)CBr 302.1, C-H in C 438.0; ΔH 741.0 - 740.1 = 0.9 kJ/mol

N#CC1CCCC1OO + Cl -> N#CC1CCCC1Cl + OO; broken C-O in N#CC1CCCC1OO 295.6, Cl-H in Cl 431.1; formed C-Cl in N#CC1CCCC1Cl 345.6, O-H in OO 363.8; ΔH 726.7 - 709.4 = 17.3 kJ/mol

N#CCCC(F)F + S -> FC(F)CS + CC#N; broken C-C in N#CCCC(F)F 353.9, S-H in S 380.5; formed C-S in FC(F)CS 319.6, C-H in CC#N 403.1; ΔH 734.4 - 722.7 = 11.7 kJ/mol